**Computed geometry (isolated molecules, Å, at the energy minimum)**

22
C9H9F3O
C -0.7840 1.2974 1.3335
O -0.0102 -0.9788 1.4420
H -1.3883 3.3375 1.0875
C -0.1412 1.3582 -1.3648
C 2.1842 -1.1351 -0.9862
H 2.6243 -2.0020 -1.4768
C -1.0720 -1.7442 1.7518
H 0.5554 -0.9450 -2.3883
H 0.1828 -1.9319 -0.9889
F -0.6239 -2.8256 2.3639
C 0.0696 0.1745 -0.6572
C -0.9872 2.4606 0.6010
H -1.0126 1.2495 2.3872
H 0.1138 1.3853 -2.4163
H 2.7159 -0.2452 -1.3216
F -1.9336 -1.1307 2.5660
C -0.2725 0.1807 0.6921
H -0.8224 3.3903 -1.3258
F -1.7626 -2.1224 0.6745
C -0.6666 2.4889 -0.7508
H 2.3362 -1.2359 0.0871
C 0.6948 -1.0260 -1.3100
SMILES: CCc1ccccc1OC(F)(F)F

37
C14H18N4O
H -2.6018 -4.3481 1.0469
H -1.0159 3.9411 1.0404
H 0.7205 3.7913 -0.6029
C -1.8094 -2.4377 1.5189
C 3.1378 -1.8990 0.4902
H 1.9379 1.6334 1.1033
C 1.3250 -0.8070 -0.8031
C -1.6284 -1.3762 0.6741
H -0.3482 2.7974 -1.5953
C 2.0389 -1.1386 0.4185
H 1.3177 3.1710 1.7082
H -1.6000 -2.5555 2.5652
N -2.3562 -3.4238 0.7447
O -1.2683 0.3105 2.2564
H -1.6468 2.5235 1.8901
H -2.0940 2.8197 0.2028
C 1.5814 -1.2567 -2.1348
C -0.0682 2.1128 0.4488
C 1.0507 2.1370 1.4876
N -0.4710 0.7004 0.1409
H -2.9177 -3.4975 -1.3193
H -1.0943 0.4184 -2.4513
H 1.2984 2.2510 -1.2452
H 1.6231 -0.7368 1.3361
H 2.3802 -1.9034 -2.4540
H 0.7309 1.6544 2.4075
C -1.1065 -0.0566 1.1031
C 0.4319 2.7670 -0.8350
H 3.6040 -2.1110 1.4406
N -2.0668 -1.6894 -0.5964
N -0.1908 0.0769 -2.1809
C -1.2888 2.8911 0.9347
C -2.4955 -2.9226 -0.5140
C 0.2090 0.0051 -0.8776
C 0.6245 -0.7088 -2.9485
H 0.4631 -0.8098 -4.0065
H 3.5935 -2.3234 -0.3941
SMILES: C=Cc1cc[nH]c1N(C(=O)c1c[nH]cn1)C(C)(C)C

21
C9H8BrNO2
C 0.8727 1.5776 1.3309
H -1.4331 2.4318 3.6655
O 2.4114 -1.3322 -2.7708
C -1.7877 1.1074 2.0164
C 1.2555 -1.5963 -2.5570
H -2.8162 0.9153 2.2854
N 0.2148 -0.6622 -2.6367
C 0.0760 0.7429 0.5618
O 0.6701 0.1270 -0.5298
C 0.7958 -3.0224 -2.3522
H -0.8523 0.8284 -1.7325
C -1.0087 1.9551 2.7943
C -1.2460 0.4857 0.8951
Br -0.2379 -3.2197 -0.7217
H 1.6591 -3.6701 -2.2700
H 0.1429 -3.3296 -3.1633
H -1.8308 -0.2055 0.3037
H 0.9329 2.8346 3.0603
C 0.3220 2.1819 2.4536
H 1.9007 1.7405 1.0428
C -0.0411 0.1099 -1.6756
SMILES: O=C(CBr)/N=C\Oc1ccccc1

42
C13H19N5O5
H 2.6917 1.1509 -0.0246
H 1.3175 1.5500 0.9808
H -1.9171 0.1264 3.2755
C 1.7059 0.8031 0.2870
H 1.2861 0.1958 -1.7491
C -1.3448 0.0023 -1.9169
H 2.4216 -0.4890 1.8581
H 1.7074 -2.9854 1.4775
C 0.6985 -2.6682 1.7524
C -0.2971 -3.6475 1.1347
O -0.9104 -0.4499 -2.9447
N 1.2881 2.4419 -2.3537
C -0.5552 0.1303 -0.6339
C 1.8203 -0.5668 0.9487
N -1.5800 -0.6084 2.6660
H 0.0122 -3.9488 0.1286
C -0.3469 -1.2638 -0.0263
C -1.6650 -2.0404 0.0974
H -3.0407 0.2814 -2.6404
H 0.4365 -0.4747 3.2973
H -1.1166 0.7623 0.0542
C 0.5213 5.7450 -2.9214
C 1.1105 3.7846 -2.7534
H -0.3850 -4.5478 1.7387
H -0.1338 0.7003 2.1112
O -1.5956 -3.0751 1.0757
O 1.3980 5.5288 -3.9075
H 2.3559 -1.2403 0.2747
C 0.8051 0.7568 -0.9443
O -1.7071 -1.7770 3.4883
H -2.4760 -1.3877 0.4048
H 0.2855 -1.8080 -0.7374
N 0.2926 4.7238 -2.1699
N 1.7925 4.2011 -3.7870
O -2.6154 0.4246 -1.7844
C -0.1743 -0.3528 2.3942
C 0.4627 -1.2088 1.2828
H 0.0998 6.7327 -2.8511
H -1.9504 -2.4383 2.8247
H -1.9086 -2.4885 -0.8724
N 0.5842 2.1400 -1.3724
H 0.6259 -2.7150 2.8374
SMILES: O=C(O)[C@@H]1[C@@H](/N=N/c2ncon2)CC[C@]2(CNO)CCOC[C@@H]12

38
C12H22N2S2
H 1.9567 1.2158 1.5352
H 4.0934 -1.0840 0.5545
S -1.4878 1.0429 2.7119
C -2.9306 -0.7181 -1.6585
C 0.8761 1.3504 1.5440
H -2.4018 -1.1201 1.5514
C 1.9163 0.6139 -1.2077
C -1.7811 0.1332 -2.1994
H 1.9782 0.8030 -2.2824
H 0.6597 2.3485 1.1506
H -2.6803 -1.7731 -1.7921
H -1.8486 0.1117 -3.2880
C 0.3001 1.2299 2.9466
N 3.1770 -0.6636 0.5005
H 2.4139 1.4494 -0.7126
N -2.1439 -0.6678 0.6886
C 0.4239 0.6000 -0.8503
C -3.2834 -0.4784 -0.1983
C -0.3591 -0.3235 -1.8025
C -1.3464 0.5052 0.9588
H -4.0617 -1.1822 0.0975
H 0.2297 -0.4005 -2.7184
S 0.5677 -1.3898 1.1059
H -3.8275 -0.5240 -2.2528
H -3.7051 0.5304 -0.0874
H 2.4598 -0.7840 2.4533
H 2.5648 -2.3550 1.6621
H -1.7159 1.3256 0.3389
H -0.3984 -1.3291 -1.3828
H 3.6385 -0.6026 -1.4979
H 2.1864 -1.5444 -1.1859
H 0.4899 2.1186 3.5435
C 2.7316 -0.6407 -0.8938
C 2.3204 -1.2990 1.5015
H 0.0707 1.6249 -1.0287
H -1.9358 1.1800 -1.9201
H 0.6911 0.3565 3.4650
C 0.1614 0.3398 0.6496
SMILES: C1CC[C@@H]2CCNCS[C@@]23CCS[C@@H]3NC1

38
C12H22N2S2
H -2.5436 0.8042 1.1929
S -2.2637 0.9936 -2.4371
C 1.2125 2.7350 0.2086
C -0.1755 -1.6205 0.8123
S -0.5928 2.5170 0.0126
H 2.5449 0.7721 1.6646
H -0.3942 1.0645 2.4376
C 1.7392 1.3398 2.1411
H 0.9274 -3.4764 0.8557
N 1.7243 2.6674 1.5488
H 0.6146 -0.3299 2.7699
H 2.0241 1.4663 3.1859
C 0.4617 0.4942 2.0701
C -2.3122 0.4655 0.1824
H -1.1405 -1.2619 -2.7861
C 0.1682 -0.1109 0.6801
C 0.7630 -1.5827 -2.0694
H 1.3893 3.7306 -0.1940
H 1.7368 2.0212 -0.4265
H 1.8912 -3.2971 -1.4449
H -3.2282 2.2609 -0.6359
H 0.9693 -1.8790 -3.1013
H -4.1466 0.7781 -0.9532
C 0.9599 -2.7976 -1.1664
H 0.1072 0.9591 -2.1032
H 0.1497 -3.4968 -1.3880
C -0.7249 0.3807 -1.6822
H -2.5197 -0.6010 0.1130
H 1.4898 -0.8028 -1.8263
C -3.1487 1.1986 -0.8581
C 0.9722 -2.5173 0.3366
N -0.5943 -1.0388 -1.9698
H -1.0641 -1.8828 0.2479
C -0.8410 0.7022 -0.1664
H 1.1946 3.2993 2.1346
H -0.3893 -1.8328 1.8605
H 1.1127 -0.0593 0.1311
H 1.9265 -2.0625 0.6223
SMILES: C1CC[C@@H]2CCNCS[C@]23CCS[C@@H]3NC1